Heats of reaction (calculated, gas phase, 298.15 K, machine-learned potential, ±0.03 eV)

| reaction | type | heat of reaction (eV) | ΔG (eV) |
| --- | --- | --- | --- |
| CO + O=C(O)c1coc(S)n1 ⇌ COC(=O)c1coc(S)n1 + O | reverse of the hydrolysis of the C(=O)-O bond | -0.203 | -0.164 |
| O=C(OCCl)c1coc(S)n1 + Cl ⇌ COC(=O)c1coc(S)n1 + ClCl | reverse of the chlorination of a saturated carbon | 1.204 | 1.168 |
| COC(=O)c1nc(C(=O)O)c(Cl)o1 + Cl ⇌ COC(=O)c1nc(C(=O)O)co1 + ClCl | reverse of the chlorination of the aromatic ring | 1.034 | 1.011 |
| COC=O + Cc1nc(C(=O)O)co1 ⇌ COC(=O)c1nc(C(=O)O)co1 + C | reverse of the exchange of groups with methane | 0.039 | 0.140 |
| CC(C)c1coc(C(=O)O)n1 + CO ⇌ COC(=O)c1nc(C(C)C)co1 + O | reverse of the hydrolysis of the C(=O)-O bond | -0.183 | -0.141 |
| COC=O + Cc1nc(C(C)C)co1 ⇌ COC(=O)c1nc(C(C)C)co1 + C | reverse of the exchange of groups with methane | -0.035 | 0.073 |
| COC(=O)c1nc(C)co1 + FC(F)F ⇌ COC(=O)c1nc(C(F)(F)F)co1 + C | reverse of the exchange of groups with methane | -0.020 | 0.063 |
| CO + O=C(O)c1nc(C(F)(F)F)co1 ⇌ COC(=O)c1nc(C(F)(F)F)co1 + O | reverse of the hydrolysis of the C(=O)-O bond | -0.229 | -0.186 |
| CO + Cc1coc(C(=O)O)n1 ⇌ COC(=O)c1nc(C)co1 + O | reverse of the hydrolysis of the C(=O)-O bond | -0.178 | -0.140 |
| COC(=O)c1nc(C(O)C#N)co1 ⇌ COC(=O)c1nc(C=O)co1 + C#N | reverse of the addition of hydrogen cyanide to the carbonyl group | 0.455 | -0.026 |
| COC(=O)c1nc(C=NO)co1 + O ⇌ COC(=O)c1nc(C=O)co1 + NO | reverse of the oxime formation | 0.643 | 0.559 |
| CN + COC(=O)c1nc(C)co1 ⇌ COC(=O)c1nc(CN)co1 + C | reverse of the exchange of groups with methane | -0.170 | -0.083 |
| COC=O + Cc1nc(CN)co1 ⇌ COC(=O)c1nc(CN)co1 + C | reverse of the exchange of groups with methane | -0.021 | 0.081 |
| COC(=O)c1nc(CO)c(Cl)o1 + Cl ⇌ COC(=O)c1nc(CO)co1 + ClCl | reverse of the chlorination of the aromatic ring | 1.095 | 1.074 |
| O=C(OCCl)c1nc(CO)co1 + Cl ⇌ COC(=O)c1nc(CO)co1 + ClCl | reverse of the chlorination of a saturated carbon | 1.186 | 1.150 |